Proton affinities, computed (isolated molecules, 298.15 K, ±0.02 eV)

**COCNCC#N**

ion formed: atom | proton affinity (eV)
COC[NH2+]CC#N: N | 8.917
C[OH+]CNCC#N: O | 8.651
COCNCC#[NH+]: N | 8.437

**CC(C)c1cccc(C(F)(F)F)n1**

CC(C)c1cccc(C(F)(F)F)[nH+]1: N | 9.456